Reaction energies (computed, gas phase, 298.15 K, ±3 kJ/mol):

| reaction | type | heat of reaction (kJ/mol) |
| --- | --- | --- |
| CC(=O)Cc1ccccc1 + ClCl -> CC(=O)Cc1ccccc1Cl + Cl | chlorination of the aromatic ring | -124.3 |
| CC#CC=CCCl + Br -> CC#CCC(Br)CCl | addition of hydrogen bromide to the C=C bond | -62.9 |
| CS(=O)(=O)COC(=O)c1cccc(O)c1 + ClCl -> CS(=O)(=O)C(Cl)OC(=O)c1cccc(O)c1 + Cl | chlorination of a saturated carbon | -105.0 |
| CSC1CCC(C(N)=O)CC1Cc1ccccc1 + O -> CSC1CCC(C(=O)O)CC1Cc1ccccc1 + N | hydrolysis of the C(=O)-N bond | 1.0 |
| C=CCC(=O)c1cccc(N)c1 + O -> Nc1cccc(C(=O)CCCO)c1 | addition of water to the C=C bond | -44.2 |
| c1coc(OCC2CCCOC2)c1 + ClCl -> ClC1CCC(COc2ccco2)CO1 + Cl | chlorination of a saturated carbon | -161.5 |
| C=C(C)C(=O)C(=O)C(C)(C)C + [H][H] -> C=C(C)C(=O)C(O)C(C)(C)C | hydrogenation of the C=O bond | -81.1 |
| C=COC(C=Cc1ccc(F)cc1)C(=C)C + C -> C=CC + C=COC(C)C=Cc1ccc(F)cc1 | exchange of groups with methane | 20.9 |